Calculated positions (Å) and forces (kJ/mol/Å, ±0.9), a distorted molecule. Atoms in the order of the SMILES, hydrogens last

# C=CCC/C(CC(C)=O)=N\C

Energy above the relaxed shape: 612.5 kJ/mol

atom x y z Fx Fy Fz
C1 0.882 -0.473 -2.304 11.9 277.3 199.7
C2 1.680 -0.097 -1.230 -41.0 -762.7 -615.6
C3 1.502 1.066 -0.571 273.7 385.6 533.3
C4 1.387 0.901 1.015 -311.4 -584.2 -136.9
C5 -0.088 0.311 1.173 104.8 -457.7 106.9
C6 -1.389 1.239 0.833 511.4 -321.7 -390.9
C7 -1.915 0.786 -0.693 417.0 689.8 601.3
C8 -2.586 -0.355 -0.689 -329.4 -580.3 -442.0
O9 -1.651 1.640 -1.464 -14.0 64.2 -315.6
N10 -0.171 -1.104 1.464 -1081.8 1412.4 -416.3
C11 0.704 -1.908 1.767 455.5 -543.8 801.7
H12 0.089 0.159 -2.683 -15.0 51.5 50.7
H13 0.958 -1.251 -2.968 97.6 -221.4 -74.8
H14 2.498 -0.940 -1.150 -112.9 223.0 88.2
H15 0.796 1.799 -0.905 -53.4 -8.6 -40.1
H16 2.489 1.543 -0.507 3.9 52.2 -77.4
H17 2.042 0.144 1.597 -49.1 126.1 -155.4
H18 1.426 1.771 1.460 39.7 444.4 206.5
H19 -2.042 0.921 1.477 -377.1 -114.2 372.8
H20 -1.046 2.233 0.897 -10.2 110.0 -15.1
H21 -2.024 -1.190 -0.281 6.6 0.7 8.0
H22 -2.817 -0.484 -1.829 29.9 -61.7 168.4
H23 -3.558 -0.321 -0.258 -53.8 29.8 78.3
H24 1.340 -1.981 1.050 430.3 -169.5 -454.1
H25 0.237 -2.841 2.153 82.3 -3.3 -53.4
H26 1.346 -1.540 2.628 -15.4 -37.8 -28.1